**Tautomeric equilibria (calculated, isolated molecules, 298.15 K, ±2 kJ/mol)**

tautomer A	tautomer B	ΔH (A to B) (kJ/mol)	ΔG (A to B) (kJ/mol)
CC(=O)C1C=C(N=C(C)O)N=N1	CC(=O)Nc1cc(C(C)=O)n[nH]1	-156.9	-160.3
CC(=O)c1cc(N=C(C)O)n[nH]1	CC(=O)Nc1cc(C(C)=O)n[nH]1	-24.4	-28.0
C=C(O)Nc1cc(C(C)=O)[nH]n1	CC(=O)Nc1cc(C(C)=O)n[nH]1	-102.5	-104.4
CC(O)=NC1=CC(=C(C)O)N=N1	CC(=O)Nc1cc(C(C)=O)n[nH]1	-113.9	-119.6
CC(O)=Nc1cc(C(F)(F)F)n[nH]1	CC(=O)Nc1cc(C(F)(F)F)[nH]n1	-40.2	-44.0
CC(=O)Nc1cc(C(F)(F)F)n[nH]1	CC(=O)Nc1cc(C(F)(F)F)[nH]n1	5.0	3.5
CC(O)=Nc1cc(C(F)(F)F)[nH]n1	CC(=O)Nc1cc(C(F)(F)F)[nH]n1	-28.0	-32.3
C=C(O)Nc1cc(C(F)(F)F)n[nH]1	CC(=O)Nc1cc(C(F)(F)F)[nH]n1	-108.5	-110.4
CC(=O)Nc1cc(C(F)(F)F)[nH]n1	CC(=O)Nc1cc(C(F)(F)F)n[nH]1	-5.0	-3.5
CC(O)=Nc1cc(C(F)(F)F)n[nH]1	CC(=O)Nc1cc(C(F)(F)F)n[nH]1	-45.2	-47.5
C=C(O)NC1=NN=C(C(F)(F)F)C1	CC(=O)Nc1cc(C(F)(F)F)n[nH]1	-161.7	-163.6
C=C(O)Nc1cc(C(F)(F)F)[nH]n1	CC(=O)Nc1cc(C(F)(F)F)n[nH]1	-109.2	-110.4
C=C(O)NC1=CC(=CO)N=N1	CC(=O)Nc1cc(C=O)[nH]n1	-194.5	-197.7
C=C(O)Nc1cc(C=O)[nH]n1	CC(=O)Nc1cc(C=O)[nH]n1	-105.9	-108.4
CC(=O)NC1=NN=C(C=O)C1	CC(=O)Nc1cc(C=O)[nH]n1	-72.0	-71.3
CC(=O)N=C1CC(=CO)N=N1	CC(=O)Nc1cc(C=O)[nH]n1	-163.9	-164.9
CC(=O)NC1=CC(C=O)N=N1	CC(=O)Nc1cc(C=O)n[nH]1	-128.0	-124.8
CC(O)=NC1=CC(C=O)N=N1	CC(=O)Nc1cc(C=O)n[nH]1	-161.4	-162.2
CC(=O)N=C1CC(=CO)N=N1	CC(=O)Nc1cc(C=O)n[nH]1	-162.7	-162.6
C=C(O)Nc1cc(C=O)[nH]n1	CC(=O)Nc1cc(C=O)n[nH]1	-104.7	-106.0
CC(O)=Nc1cc(CC(=O)O)[nH]n1	CC(=O)Nc1cc(CC(=O)O)[nH]n1	-25.9	-30.3
C=C(O)Nc1cc(C=C(O)O)n[nH]1	CC(=O)Nc1cc(CC(=O)O)[nH]n1	-172.8	-176.3
C=C(O)N=c1cc(CC(=O)O)[nH][nH]1	CC(=O)Nc1cc(CC(=O)O)[nH]n1	-177.5	-182.2
C=C(O)Nc1cc(C=C(O)O)[nH]n1	CC(=O)Nc1cc(CC(=O)O)[nH]n1	-187.4	-190.1
C=C(O)NC1=NN=C(F)C1	CC(=O)Nc1cc(F)n[nH]1	-151.5	-153.4
CC(O)=Nc1cc(F)n[nH]1	CC(=O)Nc1cc(F)n[nH]1	-44.5	-46.8
CC(O)=Nc1cc(F)[nH]n1	CC(=O)Nc1cc(F)n[nH]1	-39.2	-41.5
CC(=O)N=C1CC(F)=NN1	CC(=O)Nc1cc(F)n[nH]1	-62.0	-62.6